Geometry, calculated (isolated molecules, Å, at the energy minimum)

36
C12H21NOS
C 2.0928 1.0110 1.9785
H 2.9725 0.3645 1.8570
C 0.8721 0.1421 -0.1004
H 1.6569 -1.5085 1.9919
H 0.8702 2.1894 0.6360
H 0.7704 1.1432 -1.9919
C -2.0874 -0.3445 -2.2903
H -0.1030 -1.6802 0.3925
C -1.3926 -0.1185 1.1210
C 0.0095 -0.6991 0.8588
H -0.4282 -1.4865 -1.5483
H 1.3738 0.2562 3.7210
H -2.7045 1.1722 -0.8724
H 0.1067 -1.4860 2.8515
H -3.4503 -0.5906 0.8729
C -2.5522 -0.6462 0.2552
C -2.8574 0.1041 -1.0465
H -3.9210 -0.0025 -1.2681
C -0.5884 -0.5527 -2.0863
H 2.6997 0.0919 -2.2532
H -1.3731 0.9728 1.0827
H -1.6328 -0.3564 2.1583
O 1.9692 -0.7022 -0.4852
N 1.0531 0.3746 2.7701
C 0.7478 -0.9204 2.1754
C 1.5525 1.3412 0.5899
H 3.8974 -0.4315 -1.0371
H 2.4196 1.9312 2.4616
C 0.0936 0.5969 -1.3360
H -2.3998 -1.7102 0.0475
H -2.2506 0.3955 -3.0779
H -0.1172 -0.6982 -3.0589
C 2.9305 0.0400 -1.1875
H -0.6432 1.3302 -1.0092
S 2.9314 1.7571 -0.5165
H -2.5182 -1.2798 -2.6559

Structure: C1CCC[C@@]23OCS[C@@H]2CNC[C@H]3CC1